## Calculated isomers (isolated molecules, 298.15 K)

### C9H13N3O3S (±0.03 eV)

isomer: relative enthalpy (eV)
CC(C)/C(=N/O)c1cncc(S(N)(=O)=O)c1: 0.000
CC(=O)c1cc(S(C)(=O)=O)nnc1N(C)C: 0.147
O=S(=O)(Cc1cnncn1)[C@@H]1CCCCO1: 0.201
CO[C@@](C)(C#Cc1nnc[nH]1)CS(C)(=O)=O: 1.014

### C13H19F2N5OS (±0.04 eV)

CCOC(F)(F)[C@@H]1[C@H]2CCN[C@@H]2CN[C@@H]1/C=N/c1csnn1: 0.000
Cc1ncc(/N=N/[C@@H]2C[C@H](C(F)F)[C@@]3(CO)NCNC[C@H]23)s1: 0.090

### C15H18O (±0.011 eV)

COC[C@H]1C=C[C@H](Cc2ccccc2)C=C1: 0.067
COC[C@H]1C=C[C@@H](Cc2ccccc2)C=C1: 0.000

### C16H29FN2OS (±0.013 eV)

CC(C)CN(C)[C@@H]1CCCN[C@@]2(F)S[C@H]3CCO[C@@H]3[C@]12C: 0.981
CC(C)CN(C)[C@@H]1CCCN[C@@]2(F)S[C@@H]3CCO[C@H]3[C@@]12C: 0.558
CC(C)CN(C)[C@@H]1CCCN[C@@]2(F)S[C@@H]3CCO[C@H]3[C@]12C: 0.567
CC(C)CN(C)[C@@H]1CCCN[C@@]2(F)S[C@H]3CCO[C@H]3[C@@]12C: 0.000

### C11H18OSi (±0.01 eV)

CC#C[C@@H]1CC[C@@H]([Si](C)(C)C)C1=O: 0.030
CC#C[C@@H]1CC[C@H]([Si](C)(C)C)C1=O: 0.000

### C9H12F3N (±0.01 eV)

CC(C)[C@@H]1C[C@H](C(F)(F)F)[C@@H]1C#N: 0.119
CC(C)[C@@H]1C[C@@H](C(F)(F)F)[C@H]1C#N: 0.096
CC(C)[C@@H]1C[C@H](C(F)(F)F)[C@H]1C#N: 0.000
CC(C)[C@@H]1C[C@@H](C(F)(F)F)[C@@H]1C#N: 0.045

### C3H4F3NS (±0.008 eV)

FC(F)(F)/C=N/CS: 0.000
FC(F)(F)/C=N\CS: 0.137

### C7H10O3 (±0.009 eV)

C/C=C\C(=O)CC(=O)OC: 0.114
C/C=C/C(=O)CC(=O)OC: 0.000